Conformers of O=C1N[C@@H](c2ccc([N+](=O)[O-])cc2)[C@H]1CCl (calculated, isolated molecules, atoms numbered as in the SMILES, hydrogens last, from a machine-learned potential, ±0.1 kcal/mol):

conformer  shape                                                      energy above the lowest (kcal/mol)
1          N3-C4-C5-C6 20°; C7-C8-N9-O10 1°; C4-C14-C15-Cl16 -79°     0.00
2          N3-C4-C5-C6 2°; C7-C8-N9-O10 179°; C4-C14-C15-Cl16 62°     2.24
3          N3-C4-C5-C6 18°; C7-C8-N9-O10 -178°; C4-C14-C15-Cl16 177°  2.55